Conformers (computed, isolated molecules, atoms numbered as in the SMILES, hydrogens last, ±0.4 kJ/mol)

**CC(=O)Cc1c[nH]c(=O)nc1N**

conformer: shape | relative energy (kJ/mol)
- 1: C1-C2-C4-C5 -89°; C2-C4-C5-C6 111°; N10-C11-N12-H20 -158°; hydrogen bond N12-H···O3 2.04 Å | 0.0
- 2: C1-C2-C4-C5 73°; C2-C4-C5-C6 82°; N10-C11-N12-H20 -9° | 17.6

**CC(=O)Nc1c[nH]c(=O)nc1N**

- 1: C1-C2-N4-C5 -177°; C2-N4-C5-C6 128°; N10-C11-N12-H19 -9°; hydrogen bond N12-H···O3 2.00 Å | 0.0
- 2: C1-C2-N4-C5 -2°; C2-N4-C5-C6 95°; N10-C11-N12-H19 170° | 3.0
- 3: C1-C2-N4-C5 -177°; C2-N4-C5-C6 28°; N10-C11-N12-H19 -148° | 3.5